**Computed conformers (gas phase, atoms numbered as in the SMILES, hydrogens last, from a machine-learned potential, ±0.004 eV)**

C[C@]1(Cl)OC[C@H](CO)N1C(N)=O

conformer,shape,energy above the lowest (eV)
1,C5-C6-C7-O8 170°; C6-C7-O8-H21 32°; C6-N9-C10-N11 161°; N9-C10-N11-H22 -173°; hydrogen bond O8-H···O12 1.83 Å,0.000
2,C5-C6-C7-O8 68°; C6-C7-O8-H21 83°; C6-N9-C10-N11 166°; N9-C10-N11-H22 -37°,0.065
3,C5-C6-C7-O8 66°; C6-C7-O8-H21 169°; C6-N9-C10-N11 166°; N9-C10-N11-H22 -37°,0.078
4,C5-C6-C7-O8 -59°; C6-C7-O8-H21 55°; C6-N9-C10-N11 170°; N9-C10-N11-H22 -171°,0.118
5,C5-C6-C7-O8 180°; C6-C7-O8-H21 166°; C6-N9-C10-N11 -16°; N9-C10-N11-H22 -170°; hydrogen bond N11-H···O8 1.97 Å,0.128

C[C@]1(Cl)OCC[C@H]([N+](=O)[O-])[C@H]1Cl

conformer,shape,energy above the lowest (eV)
1,C6-C7-N8-O9 -72°; C1 on C2 equatorial; Cl3 on C2 axial; N8 on C7 equatorial; Cl12 on C11 equatorial,0.000
2,C6-C7-N8-O9 -69°,0.236

C[C@]1(Cl)OCC[C@H]([N+](=O)[O-])[C@@H]1Cl

conformer,shape,energy above the lowest (eV)
1,C6-C7-N8-O9 5°; C1 on C2 equatorial; Cl3 on C2 axial; N8 on C7 equatorial; Cl12 on C11 axial,0.000
2,C6-C7-N8-O9 170°,0.285